## Enthalpies of homolysis, computed (gas phase, 298.15 K, ±0.5 kcal/mol)

### O=C(O)CC(O)CC1CC1

bond: radicals formed | enthalpy of homolysis (kcal/mol)
- O-H: [O]C(=O)CC(O)CC1CC1 + hydrogen atom, [H] | 110.9
- C-H: O=C(O)CC(O)CC1[CH]C1 + hydrogen atom, [H] | 110.2
- C-O: O=[C]CC(O)CC1CC1 + hydroxyl radical, [OH] | 110.1
- O-H: [O]C(CC(=O)O)CC1CC1 + hydrogen atom, [H] | 107.7
- C-H: O=C(O)CC(O)C[C]1CC1 + hydrogen atom, [H] | 106.4
- C-C: [CH2]C(O)CC(=O)O + [CH]1CC1 | 99.5
- C-H: O=C(O)CC(O)[CH]C1CC1 + hydrogen atom, [H] | 98.4
- C-O: O=C(O)C[CH]CC1CC1 + hydroxyl radical, [OH] | 98.2
- C-H: O=C(O)[CH]C(O)CC1CC1 + hydrogen atom, [H] | 96.5
- C-C: O=[C]O + [CH2]C(O)CC1CC1 | 95.5
- C-H: O=C(O)C[C](O)CC1CC1 + hydrogen atom, [H] | 94.5
- C-C: [CH2]C(=O)O + O[CH]CC1CC1 | 84.6
- C-C: O=C(O)C[CH]O + [CH2]C1CC1 | 84.0

### O=C(O)CC(O)CCO

- O-H: [O]C(=O)CC(O)CCO + hydrogen atom, [H] | 110.8
- C-O: O=[C]CC(O)CCO + hydroxyl radical, [OH] | 109.7
- O-H: [O]C(CCO)CC(=O)O + hydrogen atom, [H] | 107.7
- O-H: [O]CCC(O)CC(=O)O + hydrogen atom, [H] | 105.7
- C-H: O=C(O)CC(O)[CH]CO + hydrogen atom, [H] | 101.8
- C-H: O=C(O)[CH]C(O)CCO + hydrogen atom, [H] | 96.8
- C-O: O=C(O)C[CH]CCO + hydroxyl radical, [OH] | 96.5
- C-H: O=C(O)CC(O)C[CH]O + hydrogen atom, [H] | 96.0
- C-C: O=[C]O + [CH2]C(O)CCO | 95.4
- C-O: [CH2]CC(O)CC(=O)O + hydroxyl radical, [OH] | 95.1
- C-H: O=C(O)C[C](O)CCO + hydrogen atom, [H] | 93.9
- C-C: [CH2]C(O)CC(=O)O + [CH2]O | 88.6
- C-C: O=C(O)C[CH]O + [CH2]CO | 88.0
- C-C: [CH2]C(=O)O + O[CH]CCO | 83.4

### O=C(O)CC(O)CCc1ccccc1

- C-H: O=C(O)CC(O)CCc1[c]cccc1 + hydrogen atom, [H] | 113.1
- C-H: O=C(O)CC(O)CCc1cc[c]cc1 + hydrogen atom, [H] | 112.8
- C-H: O=C(O)CC(O)CCc1c[c]ccc1 + hydrogen atom, [H] | 112.4
- O-H: [O]C(=O)CC(O)CCc1ccccc1 + hydrogen atom, [H] | 111.3
- C-O: O=[C]CC(O)CCc1ccccc1 + hydroxyl radical, [OH] | 110.4
- O-H: [O]C(CCc1ccccc1)CC(=O)O + hydrogen atom, [H] | 109.0
- C-C: [CH2]CC(O)CC(=O)O + phenyl radical, [c]1ccccc1 | 103.7
- C-H: O=C(O)CC(O)[CH]Cc1ccccc1 + hydrogen atom, [H] | 100.7
- C-O: O=C(O)C[CH]CCc1ccccc1 + hydroxyl radical, [OH] | 99.0
- C-H: O=C(O)[CH]C(O)CCc1ccccc1 + hydrogen atom, [H] | 96.5
- C-C: O=[C]O + [CH2]C(O)CCc1ccccc1 | 95.8
- C-H: O=C(O)C[C](O)CCc1ccccc1 + hydrogen atom, [H] | 94.4
- C-H: O=C(O)CC(O)C[CH]c1ccccc1 + hydrogen atom, [H] | 91.1
- C-C: O=C(O)C[CH]O + [CH2]Cc1ccccc1 | 88.2
- C-C: [CH2]C(=O)O + O[CH]CCc1ccccc1 | 85.6
- C-C: [CH2]C(O)CC(=O)O + benzyl radical, [CH2]c1ccccc1 | 79.5

### O=C(O)CC(O)C[N+](=O)[O-]

- O-H: [O]C(=O)CC(O)C[N+](=O)[O-] + hydrogen atom, [H] | 111.4
- C-O: O=[C]CC(O)C[N+](=O)[O-] + hydroxyl radical, [OH] | 110.3
- O-H: [O]C(CC(=O)O)C[N+](=O)[O-] + hydrogen atom, [H] | 109.7
- C-H: O=C(O)CC(O)[CH][N+](=O)[O-] + hydrogen atom, [H] | 98.2
- C-O: O=C(O)C[CH]C[N+](=O)[O-] + hydroxyl radical, [OH] | 96.7
- C-H: O=C(O)[CH]C(O)C[N+](=O)[O-] + hydrogen atom, [H] | 96.5
- C-C: O=[C]O + [CH2]C(O)C[N+](=O)[O-] | 93.7
- C-H: O=C(O)C[C](O)C[N+](=O)[O-] + hydrogen atom, [H] | 91.8
- C-C: O=C(O)C[CH]O + [CH2][N+](=O)[O-] | 86.2
- C-C: [CH2]C(=O)O + O=[N+]([O-])C[CH]O | 82.1
- C-N: [CH2]C(O)CC(=O)O + O=[N+][O-] | 61.3

### O=CCC(O)CBr

- O-H: [O]C(CBr)CC=O + hydrogen atom, [H] | 108.8
- C-H: O=CCC(O)[CH]Br + hydrogen atom, [H] | 100.2
- C-O: O=CC[CH]CBr + hydroxyl radical, [OH] | 94.3
- C-H: O=C[CH]C(O)CBr + hydrogen atom, [H] | 93.4
- C-H: O=[C]CC(O)CBr + hydrogen atom, [H] | 90.5
- C-H: O=CC[C](O)CBr + hydrogen atom, [H] | 89.2
- C-C: O=CC[CH]O + [CH2]Br | 86.7
- C-C: formyl radical, [CH]=O + [CH2]C(O)CBr | 84.9
- C-C: [CH2]C=O + O[CH]CBr | 77.4
- C-Br: [CH2]C(O)CC=O + bromine atom, [Br] | 71.8

### O=CCC(O)CC1CC1

- C-H: O=CCC(O)CC1[CH]C1 + hydrogen atom, [H] | 108.8
- O-H: [O]C(CC=O)CC1CC1 + hydrogen atom, [H] | 108.4
- C-H: O=CCC(O)C[C]1CC1 + hydrogen atom, [H] | 106.4
- C-C: [CH2]C(O)CC=O + [CH]1CC1 | 99.7
- C-H: O=CCC(O)[CH]C1CC1 + hydrogen atom, [H] | 98.3
- C-O: O=CC[CH]CC1CC1 + hydroxyl radical, [OH] | 97.7
- C-H: O=CC[C](O)CC1CC1 + hydrogen atom, [H] | 94.0
- C-H: O=C[CH]C(O)CC1CC1 + hydrogen atom, [H] | 92.9
- C-H: O=[C]CC(O)CC1CC1 + hydrogen atom, [H] | 89.9
- C-C: formyl radical, [CH]=O + [CH2]C(O)CC1CC1 | 86.1
- C-C: O=CC[CH]O + [CH2]C1CC1 | 84.1
- C-C: [CH2]C=O + O[CH]CC1CC1 | 81.2

### O=CCC(O)C[N+](=O)[O-]

- O-H: [O]C(CC=O)C[N+](=O)[O-] + hydrogen atom, [H] | 109.2
- C-H: O=CCC(O)[CH][N+](=O)[O-] + hydrogen atom, [H] | 98.3
- C-O: O=CC[CH]C[N+](=O)[O-] + hydroxyl radical, [OH] | 96.4
- C-H: O=CC[C](O)C[N+](=O)[O-] + hydrogen atom, [H] | 94.4
- C-H: O=C[CH]C(O)C[N+](=O)[O-] + hydrogen atom, [H] | 92.6
- C-H: O=[C]CC(O)C[N+](=O)[O-] + hydrogen atom, [H] | 90.3
- C-C: O=CC[CH]O + [CH2][N+](=O)[O-] | 86.5
- C-C: formyl radical, [CH]=O + [CH2]C(O)C[N+](=O)[O-] | 84.5
- C-C: [CH2]C=O + O=[N+]([O-])C[CH]O | 79.0
- C-N: [CH2]C(O)CC=O + O=[N+][O-] | 61.6

### O=S(=O)(O)OCC(O)CC(F)(F)F

- C-F: O=S(=O)(O)OCC(O)C[C](F)F + fluorine atom, [F] | 126.9
- O-H: [O]S(=O)(=O)OCC(O)CC(F)(F)F + hydrogen atom, [H] | 112.0
- O-H: [O]C(COS(=O)(=O)O)CC(F)(F)F + hydrogen atom, [H] | 109.9
- C-H: O=S(=O)(O)OCC(O)[CH]C(F)(F)F + hydrogen atom, [H] | 103.7
- C-H: O=S(=O)(O)O[CH]C(O)CC(F)(F)F + hydrogen atom, [H] | 101.2
- C-C: [CH2]C(O)COS(=O)(=O)O + F[C](F)F | 98.8
- C-O: O=S(=O)(O)OC[CH]CC(F)(F)F + hydroxyl radical, [OH] | 98.1
- O-S: O=[S](=O)OCC(O)CC(F)(F)F + hydroxyl radical, [OH] | 95.6
- C-H: O=S(=O)(O)OC[C](O)CC(F)(F)F + hydrogen atom, [H] | 93.6
- C-O: [O]S(=O)(=O)O + [CH2]C(O)CC(F)(F)F | 93.5
- C-C: [CH2]OS(=O)(=O)O + O[CH]CC(F)(F)F | 90.6
- C-C: O=S(=O)(O)OC[CH]O + [CH2]C(F)(F)F | 89.2
- O-S: O=[S](=O)O + [O]CC(O)CC(F)(F)F | 86.5